**Proton affinities (computed, gas phase, 298.15 K, ±0.6 kcal/mol)**

**CCC1CCC=CC1C=O**

ion formed: atom; proton affinity (kcal/mol)
CCC1CCC=CC1C=[OH+]: O; 198.9

**CN(C)C1C=CCCC1**

C[NH+](C)C1C=CCCC1: N; 233.3

**CN(C)C1C=CCCC1C(F)(F)F**

C[NH+](C)C1C=CCCC1C(F)(F)F: N; 230.3

**CN(C)C1CC=CCC1**

C[NH+](C)C1CC=CCC1: N; 232.5

**CN(C)C1CCC=CC1c1ccc(Cl)cc1**

C[NH+](C)C1CCC=CC1c1ccc(Cl)cc1: N; 235.7

**COC(=O)C1C=CCCC1[SiH3]**

COC(=[OH+])C1C=CCCC1[SiH3]: O; 204.0
C[OH+]C(=O)C1C=CCCC1[SiH3]: O; 184.0

**COC(=O)C1C=CCCC1c1ccc(C)cc1**

COC(=[OH+])C1C=CCCC1c1ccc(C)cc1: O; 211.2
C[OH+]C(=O)C1C=CCCC1c1ccc(C)cc1: O; 195.2

**COC(=O)C1CCC=CC1C#N**

COC(=[OH+])C1CCC=CC1C#N: O; 199.7
COC(=O)C1CCC=CC1C#[NH+]: N; 198.7
C[OH+]C(=O)C1CCC=CC1C#N: O; 183.6

**COC(=O)C1CCC=CC1CC#N**

COC(=[OH+])C1CCC=CC1CC#N: O; 202.5
COC(=O)C1CCC=CC1CC#[NH+]: N; 195.5
C[OH+]C(=O)C1CCC=CC1CC#N: O; 189.4

**COC(=O)C1CCC=CC1CF**

COC(=[OH+])C1CCC=CC1CF: O; 204.1
C[OH+]C(=O)C1CCC=CC1CF: O; 190.4

**COC(=O)C1CCC=CC1c1ccccc1**

COC(=[OH+])C1CCC=CC1c1ccccc1: O; 208.8
C[OH+]C(=O)C1CCC=CC1c1ccccc1: O; 193.1

**COC(=O)C1CCC=CC1c1ccncc1**

COC(=O)C1CCC=CC1c1cc[nH+]cc1: N; 231.1
COC(=[OH+])C1CCC=CC1c1ccncc1: O; 204.4
C[OH+]C(=O)C1CCC=CC1c1ccncc1: O; 187.5